# Computed conformers (gas phase, atoms numbered as in the SMILES, hydrogens last, ±0.004 eV)

## C=C(C)C(=O)C[Si](C)(C)C

conformer	shape	relative energy (eV)
1	C1-C2-C4-O5 -179°; C2-C4-C6-Si7 -95°; C4-C6-Si7-C8 -58°	0.000
2	C1-C2-C4-O5 179°; C2-C4-C6-Si7 96°; C4-C6-Si7-C8 65°	0.000
3	C1-C2-C4-O5 180°; C2-C4-C6-Si7 180°; C4-C6-Si7-C8 180°	0.066

## C=C(C)C(=O)Cc1ccco1

conformer	shape	relative energy (eV)
1	C1-C2-C4-O5 177°; C2-C4-C6-C7 -72°; C4-C6-C7-C8 -62°	0.000
2	C1-C2-C4-O5 173°; C2-C4-C6-C7 -66°; C4-C6-C7-C8 131°	0.021
3	C1-C2-C4-O5 180°; C2-C4-C6-C7 178°; C4-C6-C7-C8 -1°	0.040